**Computed electron affinities of radicals (isolated molecules, 298.15 K, ±0.5 kcal/mol)**

| radical | anion | electron affinity (kcal/mol) |
| --- | --- | --- |
| CCCOC(=O)CC[NH] | CCCOC(=O)CC[NH-] | 24.1 |
| C[CH]C(=O)OCCC | C[CH-]C(=O)OCCC | 34.7 |
| CCCOC(=O)[CH]CN | CCCOC(=O)[CH-]CN | 41.0 |
| CCCOC(=O)[CH]C=O | CCCOC(=O)[CH-]C=O | 66.3 |